Proton affinities (computed, gas phase, 298.15 K, ±0.5 kcal/mol)

CC(C)n1ccnn1:

| ion formed | atom | proton affinity (kcal/mol) |
| --- | --- | --- |
| CC(C)n1cc[nH+]n1 | N | 223.3 |
| CC(C)n1ccn[nH+]1 | N | 211.5 |

CC(C)n1cncn1:

| ion formed | atom | proton affinity (kcal/mol) |
| --- | --- | --- |
| CC(C)n1c[nH+]cn1 | N | 221.4 |
| CC(C)n1cnc[nH+]1 | N | 210.6 |